Calculated effects of one substituent (gas phase, 298.15 K, from a machine-learned potential, ±0.02 eV)

Deprotonation enthalpy

substituent      molecule                   product                    deprotonation enthalpy (eV)
hydroxymethyl    Nc1ccc(CO)[nH]1            Nc1ccc(CO)[n-]1            15.199
dimethylamino    CN(C)c1ccc(N)[nH]1         CN(C)c1ccc(N)[n-]1         15.374
ethynyl          C#Cc1ccc(N)[nH]1           C#Cc1ccc(N)[n-]1           15.111
methylthio       CSc1ccc(N)[nH]1            CSc1ccc(N)[n-]1            15.174
aminomethyl      NCc1ccc(N)[nH]1            NCc1ccc(N)[n-]1            15.351
cyclopropyl      Nc1ccc(C2CC2)[nH]1         Nc1ccc(C2CC2)[n-]1         15.394
chloro           Nc1ccc(Cl)[nH]1            Nc1ccc(Cl)[n-]1            15.018
methoxycarbonyl  COC(=O)c1ccc(N)[nH]1       COC(=O)c1ccc(N)[n-]1       15.070
methylsulfonyl   CS(=O)(=O)c1ccc(N)[nH]1    CS(=O)(=O)c1ccc(N)[n-]1    14.604
nitro            Nc1ccc([N+](=O)[O-])[nH]1  Nc1ccc([N+](=O)[O-])[n-]1  14.520
cyano            N#Cc1ccc(N)[nH]1           N#Cc1ccc(N)[n-]1           14.638
carboxy          Nc1ccc(C(=O)O)[nH]1        Nc1ccc(C(=O)O)[n-]1        14.678
benzyl           Nc1ccc(Cc2ccccc2)[nH]1     Nc1ccc(Cc2ccccc2)[n-]1     15.315
methyl           Cc1ccc(N)[nH]1             Cc1ccc(N)[n-]1             15.520
tert-butyl       CC(C)(C)c1ccc(N)[nH]1      CC(C)(C)c1ccc(N)[n-]1      15.376
acetoxy          CC(=O)Oc1ccc(N)[nH]1       CC(=O)Oc1ccc(N)[n-]1       14.937
ethyl            CCc1ccc(N)[nH]1            CCc1ccc(N)[n-]1            15.459
phenyl           Nc1ccc(-c2ccccc2)[nH]1     Nc1ccc(-c2ccccc2)[n-]1     15.044
mercapto         Nc1ccc(S)[nH]1             Nc1ccc(S)[n-]1             15.163
vinyl            C=Cc1ccc(N)[nH]1           C=Cc1ccc(N)[n-]1           15.232

Proton affinity

substituent      molecule                     product                          proton affinity (eV)
mercapto         COC(=O)c1ccnc(S)n1           COC(=O)c1cc[nH+]c(S)n1           9.207
cyano            COC(=O)c1ccnc(C#N)n1         COC(=O)c1cc[nH+]c(C#N)n1         8.624
benzyl           COC(=O)c1ccnc(Cc2ccccc2)n1   COC(=O)c1cc[nH+]c(Cc2ccccc2)n1   9.652
ethyl            CCc1nccc(C(=O)OC)n1          CCc1nc(C(=O)OC)cc[nH+]1          9.442
ethynyl          C#Cc1nccc(C(=O)OC)n1         C#Cc1nc(C(=O)OC)cc[nH+]1         9.243
dimethylamino    COC(=O)c1ccnc(N(C)C)n1       COC(=O)c1cc[nH+]c(N(C)C)n1       9.749
formyl           COC(=O)c1ccnc(C=O)n1         COC(=O)c1cc[nH+]c(C=O)n1         9.194
methylthio       COC(=O)c1ccnc(SC)n1          COC(=O)c1cc[nH+]c(SC)n1          9.421
methoxycarbonyl  COC(=O)c1ccnc(C(=O)OC)n1     COC(=O)c1cc[nH+]c(C(=O)OC)n1     9.431
cyclopropyl      COC(=O)c1ccnc(C2CC2)n1       COC(=O)c1cc[nH+]c(C2CC2)n1       9.544
H                COC(=O)c1ccncn1              COC(=O)c1cc[nH+]cn1              9.155
vinyl            C=Cc1nccc(C(=O)OC)n1         C=Cc1nc(C(=O)OC)cc[nH+]1         9.414
methylsulfonyl   COC(=O)c1ccnc(S(C)(=O)=O)n1  COC(=O)c1cc[nH+]c(S(C)(=O)=O)n1  9.076
methyl           COC(=O)c1ccnc(C)n1           COC(=O)c1cc[nH+]c(C)n1           9.385
fluoro           COC(=O)c1ccnc(F)n1           COC(=O)c1cc[nH+]c(F)n1           8.791
carboxy          COC(=O)c1ccnc(C(=O)O)n1      COC(=O)c1cc[nH+]c(C(=O)O)n1      9.166
methoxy          COC(=O)c1ccnc(OC)n1          COC(=O)c1cc[nH+]c(OC)n1          9.471
acetoxy          COC(=O)c1ccnc(OC(C)=O)n1     COC(=O)c1cc[nH+]c(OC(C)=O)n1     9.406
hydroxy          COC(=O)c1ccnc(O)n1           COC(=O)c1cc[nH+]c(O)n1           9.265
aminomethyl      COC(=O)c1ccnc(CN)n1          COC(=O)c1cc[nH+]c(CN)n1          9.760